## Calculated effects of one substituent (isolated molecules, 298.15 K, ±0.5 kcal/mol)

### Bond dissociation enthalpy

substituent	molecule	product	bond dissociation enthalpy (kcal/mol)
H	CSSCC=O	C[S] + O=CC[S]	65.0
fluoromethyl	O=CCSSCCF	O=CC[S] + FCC[S]	65.7
methyl	CCSSCC=O	CC[S] + O=CC[S]	65.8
vinyl	C=CCSSCC=O	C=CC[S] + O=CC[S]	67.3
2-thienyl	O=CCSSCc1cccs1	O=CC[S] + [S]Cc1cccs1	69.0

### Proton affinity

substituent	molecule	product	proton affinity (kcal/mol)
cyano	CN(C)c1cc(C#N)n[nH]1	CN(C)c1cc(C#N)[nH+][nH]1	214.5
vinyl	C=Cc1cc(N(C)C)[nH]n1	C=Cc1cc(N(C)C)[nH][nH+]1	230.5
acetoxy	CC(=O)Oc1cc(N(C)C)[nH]n1	CC(=O)Oc1cc(N(C)C)[nH][nH+]1	232.1
isopropyl	CC(C)c1cc(N(C)C)[nH]n1	CC(C)c1cc(N(C)C)[nH][nH+]1	233.4
acetamido	CC(=O)Nc1cc(N(C)C)[nH]n1	CC(=O)Nc1cc(N(C)C)[nH][nH+]1	235.2

substituent	molecule	product	proton affinity (kcal/mol)
trifluoromethyl	NC(CBr)CC(F)(F)F	[NH3+]C(CBr)CC(F)(F)F	212.5
fluoro	NC(CF)CBr	[NH3+]C(CF)CBr	213.7
mercapto	NC(CS)CBr	[NH3+]C(CS)CBr	217.2
isopropyl	CC(C)CC(N)CBr	CC(C)CC([NH3+])CBr	220.9
hydroxymethyl	NC(CBr)CCO	[NH3+]C(CBr)CCO	226.8